# Computed heats of reaction (isolated molecules, 298.15 K, ±0.03 eV)

reaction                                                                                       reaction enthalpy (eV)  ΔG (eV)
[N-]=[N+]=CC1CCCC1 + chlorine (ClCl) → [N-]=[N+]=CC1CCCC1Cl + hydrogen chloride (Cl)           -1.395                  -1.363
[N-]=[N+]=CC1CCCC1 + methane (C) → diazomethane (C=[N+]=[N-]) + methylcyclopentane (CC1CCCC1)  0.133                   0.060